## Proton affinities (computed, isolated molecules, 298.15 K, ±0.5 kcal/mol)

### CCCOC(=N)Cc1ccc(C)cc1

ion formed: atom, proton affinity (kcal/mol)
CCCOC(=[NH2+])Cc1ccc(C)cc1: N, 232.3
CCC[OH+]C(=N)Cc1ccc(C)cc1: O, 191.4

### CCc1cnc(O)cn1

CCc1cnc(O)c[nH+]1: N, 216.2
CCc1c[nH+]c(O)cn1: N, 211.2
CCc1cnc([OH2+])cn1: O, 171.6

### O=Cc1cnc([N+](=O)[O-])cn1

O=Cc1cnc([N+](=O)[O-])c[nH+]1: N, 194.0
O=Cc1c[nH+]c([N+](=O)[O-])cn1: N, 192.5
O=[N+]([O-])c1cnc(C=[OH+])cn1: O, 182.4

### CC(=O)c1ccc(Cc2ccccc2)[nH]1

CC(=[OH+])c1ccc(Cc2ccccc2)[nH]1: O, 219.4

### CC(=O)c1cscc1C=O

CC(=[OH+])c1cscc1C=O: O, 217.9
CC(=O)c1cscc1C=[OH+]: O, 217.8

### Nc1cc(C=O)on1

Nc1cc(C=O)o[nH+]1: N, 206.4
[NH3+]c1cc(C=O)on1: N, 192.2
Nc1cc(C=[OH+])on1: O, 191.1